# Heats of reaction (calculated, gas phase, 298.15 K, ±0.03 eV)

reaction: ΔH (eV), ΔG (eV), log10 K
NC(O)(CC(=O)O)[N+](=O)[O-] + CN (methylamine) → CNC(=O)CC(N)(O)[N+](=O)[O-] + O (water): -0.371, -0.350, 5.9
NC(O)(CC(=O)O)[N+](=O)[O-] + ClCl (chlorine) → NC(O)(C(Cl)C(=O)O)[N+](=O)[O-] + Cl (hydrogen chloride): -0.905, -0.879, 14.9
NC(O)(CC(=O)O)c1ccc(Cl)cc1 + ClCl (chlorine) → NC(O)(c1ccc(Cl)cc1)C(Cl)C(=O)O + Cl (hydrogen chloride): -1.141, -1.090, 18.4
NC(O)(CC(=O)O)c1ccc(Cl)cc1 → CC(N)(O)c1ccc(Cl)cc1 + O=C=O (carbon dioxide): -0.313, -0.789, 13.3
NC(O)(CC=O)OC(F)(F)F + C (methane) → CCC=O (propanal) + NC(O)OC(F)(F)F: 0.295, 0.152, -2.6
NC(O)(CC=O)OC(F)(F)F + [H][H] (hydrogen) → NC(O)(CCO)OC(F)(F)F: -0.841, -0.457, 7.7